## Computed bond lengths and angles (gas phase, atoms numbered as in the SMILES, hydrogens last)

### O=C(Nc1ncn[nH]1)c1ccco1

| bond | length (Å) |
| --- | --- |
| O1=C2 | 1.220 |
| C2-N3 | 1.365 |
| N3-C4 | 1.381 |
| C4:N5 | 1.316 |
| N5:C6 | 1.363 |
| C6:N7 | 1.317 |
| N7:N8 | 1.358 |
| C2-C9 | 1.465 |
| C9:C10 | 1.358 |
| C10:C11 | 1.427 |
| C11:C12 | 1.357 |
| C12:O13 | 1.357 |
| N8:C4 | 1.338 |
| O13:C9 | 1.364 |
| N3-H14 | 1.007 |
| C6-H15 | 1.075 |
| N8-H16 | 1.006 |
| C10-H17 | 1.075 |
| C11-H18 | 1.075 |
| C12-H19 | 1.074 |

| angle | value (degrees) |
| --- | --- |
| O1-C2-N3 | 123.3 |
| O1-C2-C9 | 121.9 |
| N3-C2-C9 | 114.8 |
| C2-N3-C4 | 123.8 |
| N3-C4-N5 | 124.0 |
| N3-C4-N8 | 124.7 |
| N5-C4-N8 | 111.3 |
| C4-N5-C6 | 101.7 |
| N5-C6-N7 | 115.6 |
| C6-N7-N8 | 102.0 |
| N7-N8-C4 | 109.4 |
| C2-C9-C10 | 130.8 |
| C2-C9-O13 | 118.5 |
| C10-C9-O13 | 110.7 |

### c1nc(C2CC2)ncc1C1CC1

| bond | length (Å) |
| --- | --- |
| C1:N2 | 1.334 |
| N2:C3 | 1.337 |
| C3-C4 | 1.475 |
| C4-C5 | 1.510 |
| C5-C6 | 1.491 |
| C3:N7 | 1.341 |
| N7:C8 | 1.329 |
| C8:C9 | 1.393 |
| C9-C10 | 1.485 |
| C10-C11 | 1.506 |
| C11-C12 | 1.503 |
| C9:C1 | 1.388 |
| C12-C10 | 1.502 |
| C6-C4 | 1.511 |
| C1-H13 | 1.084 |
| C4-H14 | 1.078 |
| C5-H15 | 1.079 |
| C5-H16 | 1.079 |
| C6-H17 | 1.079 |
| C6-H18 | 1.079 |
| C8-H19 | 1.084 |
| C10-H20 | 1.082 |
| C11-H21 | 1.080 |
| C11-H22 | 1.079 |
| C12-H23 | 1.080 |
| C12-H24 | 1.079 |

| angle | value (degrees) |
| --- | --- |
| N2-C1-C9 | 123.3 |
| C1-N2-C3 | 116.4 |
| N2-C3-C4 | 116.8 |
| N2-C3-N7 | 125.5 |
| C4-C3-N7 | 117.7 |
| C3-C4-C5 | 119.2 |
| C3-C4-C6 | 118.9 |
| C5-C4-C6 | 59.2 |
| C4-C5-C6 | 60.4 |
| C5-C6-C4 | 60.4 |
| C3-N7-C8 | 116.5 |
| N7-C8-C9 | 123.2 |
| C8-C9-C10 | 122.0 |
| C8-C9-C1 | 115.0 |

### CCc1csc(SC)n1

| bond | length (Å) |
| --- | --- |
| C1-C2 | 1.526 |
| C2-C3 | 1.495 |
| C3:C4 | 1.360 |
| C4:S5 | 1.721 |
| S5:C6 | 1.733 |
| C6-S7 | 1.744 |
| S7-C8 | 1.799 |
| C6:N9 | 1.300 |
| N9:C3 | 1.383 |
| C1-H10 | 1.089 |
| C1-H11 | 1.088 |
| C1-H12 | 1.090 |
| C2-H13 | 1.091 |
| C2-H14 | 1.090 |
| C4-H15 | 1.076 |
| C8-H16 | 1.085 |
| C8-H17 | 1.087 |
| C8-H18 | 1.085 |

| angle | value (degrees) |
| --- | --- |
| C1-C2-C3 | 112.0 |
| C2-C3-C4 | 126.5 |
| C2-C3-N9 | 118.6 |
| C4-C3-N9 | 114.9 |
| C3-C4-S5 | 110.5 |
| C4-S5-C6 | 88.8 |
| S5-C6-S7 | 119.8 |
| S5-C6-N9 | 115.1 |
| S7-C6-N9 | 125.1 |
| C6-S7-C8 | 98.8 |
| C6-N9-C3 | 110.7 |

### C[C@@H](C[C@@H](O)C#Cc1ccccc1)Oc1nnsn1

| bond | length (Å) |
| --- | --- |
| C1-C2 | 1.511 |
| C2-C3 | 1.516 |
| C3-C4 | 1.538 |
| C4-O5 | 1.416 |
| C4-C6 | 1.471 |
| C6#C7 | 1.210 |
| C7-C8 | 1.430 |
| C8:C9 | 1.399 |
| C9:C10 | 1.388 |
| C10:C11 | 1.392 |
| C11:C12 | 1.391 |
| C12:C13 | 1.388 |
| C2-O14 | 1.456 |
| O14-C15 | 1.323 |
| C15:N16 | 1.374 |
| N16:N17 | 1.292 |
| N17:S18 | 1.654 |
| S18:N19 | 1.621 |
| C13:C8 | 1.400 |
| N19:C15 | 1.315 |
| C1-H20 | 1.088 |
| C1-H21 | 1.089 |
| C1-H22 | 1.090 |
| C2-H23 | 1.089 |
| C3-H24 | 1.091 |
| C3-H25 | 1.092 |
| C4-H26 | 1.089 |
| O5-H27 | 0.963 |
| C9-H28 | 1.081 |
| C10-H29 | 1.081 |
| C11-H30 | 1.081 |
| C12-H31 | 1.081 |
| C13-H32 | 1.081 |

| angle | value (degrees) |
| --- | --- |
| C1-C2-C3 | 113.5 |
| C1-C2-O14 | 109.4 |
| C3-C2-O14 | 106.6 |
| C2-C3-C4 | 114.2 |
| C3-C4-O5 | 111.7 |
| C3-C4-C6 | 111.1 |
| O5-C4-C6 | 111.1 |
| C4-C6-C7 | 172.7 |
| C6-C7-C8 | 177.0 |
| C7-C8-C9 | 121.0 |
| C7-C8-C13 | 119.5 |
| C9-C8-C13 | 119.4 |
| C8-C9-C10 | 120.1 |
| C9-C10-C11 | 120.3 |

### COCCC(=O)/C=C/S(C)(=O)=O

| bond | length (Å) |
| --- | --- |
| C1-O2 | 1.411 |
| O2-C3 | 1.412 |
| C3-C4 | 1.516 |
| C4-C5 | 1.515 |
| C5=O6 | 1.214 |
| C5-C7 | 1.487 |
| C7=C8 | 1.332 |
| C8-S9 | 1.759 |
| S9-C10 | 1.764 |
| S9=O11 | 1.432 |
| S9=O12 | 1.433 |
| C1-H13 | 1.086 |
| C1-H14 | 1.094 |
| C1-H15 | 1.093 |
| C3-H16 | 1.095 |
| C3-H17 | 1.095 |
| C4-H18 | 1.089 |
| C4-H19 | 1.088 |
| C7-H20 | 1.083 |
| C8-H21 | 1.081 |
| C10-H22 | 1.088 |
| C10-H23 | 1.087 |
| C10-H24 | 1.086 |

| angle | value (degrees) |
| --- | --- |
| C1-O2-C3 | 111.3 |
| O2-C3-C4 | 108.3 |
| C3-C4-C5 | 111.0 |
| C4-C5-O6 | 120.5 |
| C4-C5-C7 | 120.4 |
| O6-C5-C7 | 119.1 |
| C5-C7-C8 | 123.2 |
| C7-C8-S9 | 120.4 |
| C8-S9-C10 | 102.9 |
| C8-S9-O11 | 108.7 |
| C8-S9-O12 | 106.9 |
| C10-S9-O11 | 108.2 |
| C10-S9-O12 | 108.0 |
| O11-S9-O12 | 120.7 |

### COCCC(=O)/C=C\S(C)(=O)=O

| bond | length (Å) |
| --- | --- |
| C1-O2 | 1.410 |
| O2-C3 | 1.415 |
| C3-C4 | 1.509 |
| C4-C5 | 1.511 |
| C5=O6 | 1.212 |
| C5-C7 | 1.506 |
| C7=C8 | 1.331 |
| C8-S9 | 1.761 |
| S9-C10 | 1.763 |
| S9=O11 | 1.432 |
| S9=O12 | 1.438 |
| C1-H13 | 1.094 |
| C1-H14 | 1.086 |
| C1-H15 | 1.094 |
| C3-H16 | 1.095 |
| C3-H17 | 1.095 |
| C4-H18 | 1.089 |
| C4-H19 | 1.092 |
| C7-H20 | 1.083 |
| C8-H21 | 1.081 |
| C10-H22 | 1.088 |
| C10-H23 | 1.087 |
| C10-H24 | 1.086 |

| angle | value (degrees) |
| --- | --- |
| C1-O2-C3 | 111.5 |
| O2-C3-C4 | 107.9 |
| C3-C4-C5 | 115.0 |
| C4-C5-O6 | 121.8 |
| C4-C5-C7 | 119.6 |
| O6-C5-C7 | 118.5 |
| C5-C7-C8 | 124.6 |
| C7-C8-S9 | 121.4 |
| C8-S9-C10 | 103.9 |
| C8-S9-O11 | 107.2 |
| C8-S9-O12 | 107.7 |
| C10-S9-O11 | 108.9 |
| C10-S9-O12 | 107.7 |
| O11-S9-O12 | 120.2 |